**Effects of one substituent (calculated, isolated molecules, 298.15 K, machine-learned potential, ±0.03 eV)**

**Addition of hydrogen cyanide to the carbonyl group with C#N**

| substituent | molecule | product | reaction enthalpy (eV) |
| --- | --- | --- | --- |
| H | CC(=O)CC(=O)OO | CC(O)(C#N)CC(=O)OO | -0.560 |
| cyano | N#CCC(=O)CC(=O)OO | N#CCC(O)(C#N)CC(=O)OO | -0.538 |
| carbamoyl | NC(=O)CC(=O)CC(=O)OO | N#CC(O)(CC(N)=O)CC(=O)OO | -0.529 |
| methylsulfonyl | CS(=O)(=O)CC(=O)CC(=O)OO | CS(=O)(=O)CC(O)(C#N)CC(=O)OO | -0.523 |
| hydroxymethyl | O=C(CCO)CC(=O)OO | N#CC(O)(CCO)CC(=O)OO | -0.522 |

**Deprotonation enthalpy**

| substituent | molecule | product | deprotonation enthalpy (eV) |
| --- | --- | --- | --- |
| mercapto | CC(O)(S)C#N | CC([O-])(S)C#N | 14.698 |
| 4-nitrophenyl | CC(O)(C#N)c1ccc([N+](=O)[O-])cc1 | CC([O-])(C#N)c1ccc([N+](=O)[O-])cc1 | 14.754 |
| methoxy | COC(C)(O)C#N | COC(C)([O-])C#N | 14.943 |
| benzyl | CC(O)(C#N)Cc1ccccc1 | CC([O-])(C#N)Cc1ccccc1 | 15.297 |
| propynyl | CC#CC(C)(O)C#N | CC#CC(C)([O-])C#N | 15.310 |

**Hydrolysis of the C(=O)-N bond with O**

| substituent | molecule | product | reaction enthalpy (eV) |
| --- | --- | --- | --- |
| cyano | N#CC(NC(=O)c1ccccc1)C1CC1 | N#CC(N)C1CC1 + O=C(O)c1ccccc1 | 0.121 |
| trifluoromethyl | O=C(NC(C1CC1)C(F)(F)F)c1ccccc1 | NC(C1CC1)C(F)(F)F + O=C(O)c1ccccc1 | 0.170 |
| ethyl | CCC(NC(=O)c1ccccc1)C1CC1 | CCC(N)C1CC1 + O=C(O)c1ccccc1 | 0.227 |
| carboxy | O=C(NC(C(=O)O)C1CC1)c1ccccc1 | NC(C(=O)O)C1CC1 + O=C(O)c1ccccc1 | 0.236 |
| methylthio | CSC(NC(=O)c1ccccc1)C1CC1 | CSC(N)C1CC1 + O=C(O)c1ccccc1 | 0.237 |